Computed effects of one substituent (gas phase, 298.15 K, ±0.02 eV):

Bond dissociation enthalpy:

substituent: molecule | product | bond dissociation enthalpy (eV)
methylthio: CSCCN=O | [CH2]SC + [CH2]N=O | 2.241
carboxymethyl: O=NCCCC(=O)O | [CH2]N=O + [CH2]CC(=O)O | 2.608
vinyl: C=CCCN=O | [CH2]C=C + [CH2]N=O | 1.973
cyanomethyl: N#CCCCN=O | [CH2]CC#N + [CH2]N=O | 2.626
tert-butyl: CC(C)(C)CCN=O | [CH2]C(C)(C)C + [CH2]N=O | 2.593
trimethylsilyl: C[Si](C)(C)CCN=O | [CH2][Si](C)(C)C + [CH2]N=O | 2.537
4-cyanophenyl: N#Cc1ccc(CCN=O)cc1 | [CH2]c1ccc(C#N)cc1 + [CH2]N=O | 2.044
allyl: C=CCCCN=O | [CH2]CC=C + [CH2]N=O | 2.616
hydroxymethyl: O=NCCCO | [CH2]N=O + [CH2]CO | 2.625
4-methylphenyl: Cc1ccc(CCN=O)cc1 | [CH2]c1ccc(C)cc1 + [CH2]N=O | 2.084
isopropenyl: C=C(C)CCN=O | [CH2]C(=C)C + [CH2]N=O | 2.019
ethynyl: C#CCCN=O | C#C[CH2] + [CH2]N=O | 2.125
propynyl: CC#CCCN=O | [CH2]C#CC + [CH2]N=O | 2.114
2-hydroxyethyl: O=NCCCCO | [CH2]N=O + [CH2]CCO | 2.620
4-methoxyphenyl: COc1ccc(CCN=O)cc1 | [CH2]c1ccc(OC)cc1 + [CH2]N=O | 2.073
propargyl: C#CCCCN=O | C#CC[CH2] + [CH2]N=O | 2.642
2-oxopropyl: CC(=O)CCCN=O | [CH2]CC(C)=O + [CH2]N=O | 2.625
trifluoromethyl: O=NCCC(F)(F)F | [CH2]N=O + [CH2]C(F)(F)F | 2.715
cyclopropyl: O=NCCC1CC1 | [CH2]N=O + [CH2]C1CC1 | 2.490
carboxy: O=NCCC(=O)O | [CH2]N=O + [CH2]C(=O)O | 2.479

phenyl: OCCCCCCc1ccccc1 | [CH2]CO + [CH2]CCCc1ccccc1 | 3.861
hydroxymethyl: OCCCCCCCO | [CH2]CO + [CH2]CCCCO | 3.928
nitro: O=[N+]([O-])CCCCCCO | [CH2]CCC[N+](=O)[O-] + [CH2]CO | 3.868
bromo: OCCCCCCBr | [CH2]CO + [CH2]CCCBr | 3.873
hydroxy: OCCCCCCO | [CH2]CO + [CH2]CCCO | 3.861
carbamoyl: NC(=O)CCCCCCO | [CH2]CCCC(N)=O + [CH2]CO | 3.934
methylthio: CSCCCCCCO | [CH2]CCCSC + [CH2]CO | 3.923
methoxy: COCCCCCCO | [CH2]CCCOC + [CH2]CO | 3.870
amino: NCCCCCCO | [CH2]CCCN + [CH2]CO | 3.968
carboxy: O=C(O)CCCCCCO | [CH2]CCCC(=O)O + [CH2]CO | 3.863
trifluoromethyl: OCCCCCCC(F)(F)F | [CH2]CO + [CH2]CCCC(F)(F)F | 3.871
fluoro: OCCCCCCF | [CH2]CO + [CH2]CCCF | 3.860
cyclopropyl: OCCCCCCC1CC1 | [CH2]CO + [CH2]CCCC1CC1 | 3.863
methyl: CCCCCCCO | [CH2]CCCC + [CH2]CO | 3.856
acetyl: CC(=O)CCCCCCO | [CH2]CCCC(C)=O + [CH2]CO | 3.855
mercapto: OCCCCCCS | [CH2]CO + [CH2]CCCS | 3.867
dimethylamino: CN(C)CCCCCCO | [CH2]CCCN(C)C + [CH2]CO | 3.933
ethynyl: C#CCCCCCCO | C#CCCC[CH2] + [CH2]CO | 3.853
cyano: N#CCCCCCCO | [CH2]CCCC#N + [CH2]CO | 3.892
formyl: O=CCCCCCCO | [CH2]CCCC=O + [CH2]CO | 3.901

Proton affinity:

substituent: molecule | product | proton affinity (eV)
acetamido: CC(=O)Nc1nc2ccccc2[nH]1 | CC(=O)Nc1[nH]c2ccccc2[nH+]1 | 9.910
methylsulfonyl: CS(=O)(=O)c1nc2ccccc2[nH]1 | CS(=O)(=O)c1[nH]c2ccccc2[nH+]1 | 9.499
hydroxy: Oc1nc2ccccc2[nH]1 | Oc1[nH]c2ccccc2[nH+]1 | 9.644
H: c1ccc2[nH]cnc2c1 | c1ccc2[nH+]c[nH]c2c1 | 9.868
bromo: Brc1nc2ccccc2[nH]1 | Brc1[nH]c2ccccc2[nH+]1 | 9.685
cyclopropyl: c1ccc2[nH]c(C3CC3)nc2c1 | c1ccc2[nH+]c(C3CC3)[nH]c2c1 | 10.176
fluoro: Fc1nc2ccccc2[nH]1 | Fc1[nH]c2ccccc2[nH+]1 | 9.443
acetoxy: CC(=O)Oc1nc2ccccc2[nH]1 | CC(=O)Oc1[nH]c2ccccc2[nH+]1 | 9.938
chloro: Clc1nc2ccccc2[nH]1 | Clc1[nH]c2ccccc2[nH+]1 | 9.632
methyl: Cc1nc2ccccc2[nH]1 | Cc1[nH]c2ccccc2[nH+]1 | 10.056
methoxy: COc1nc2ccccc2[nH]1 | COc1[nH]c2ccccc2[nH+]1 | 9.842
acetyl: CC(=O)c1nc2ccccc2[nH]1 | CC(=O)c1[nH]c2ccccc2[nH+]1 | 9.620
trifluoromethyl: FC(F)(F)c1nc2ccccc2[nH]1 | FC(F)(F)c1[nH]c2ccccc2[nH+]1 | 9.429
ethynyl: C#Cc1nc2ccccc2[nH]1 | C#Cc1[nH]c2ccccc2[nH+]1 | 9.882
amino: Nc1nc2ccccc2[nH]1 | Nc1[nH]c2ccccc2[nH+]1 | 10.071
methoxycarbonyl: COC(=O)c1nc2ccccc2[nH]1 | COC(=O)c1[nH]c2ccccc2[nH+]1 | 9.848
ethyl: CCc1nc2ccccc2[nH]1 | CCc1[nH]c2ccccc2[nH+]1 | 10.134
nitro: O=[N+]([O-])c1nc2ccccc2[nH]1 | O=[N+]([O-])c1[nH]c2ccccc2[nH+]1 | 9.206
vinyl: C=Cc1nc2ccccc2[nH]1 | C=Cc1[nH]c2ccccc2[nH+]1 | 10.004
dimethylamino: CN(C)c1nc2ccccc2[nH]1 | CN(C)c1[nH]c2ccccc2[nH+]1 | 10.313